**Heats of reaction (calculated, gas phase, 298.15 K, ±0.6 kcal/mol)**

reaction: heat of reaction (kcal/mol); ΔG (kcal/mol)
CSCCC(C)N + methane, C ⇌ CCCSC + ethylamine, CCN: 6.4; 3.7
CSCCC(C)N + chlorine, ClCl ⇌ CSCC(Cl)C(C)N + hydrogen chloride, Cl: -30.8; -30.3
CSCCC(C)N + hydrogen peroxide, OO ⇌ CC(N)CCS(C)=O + water, O: -52.7; -51.6
CSCCC(C)N + methane, C ⇌ CCC(C)N + dimethyl sulfide, CSC: 3.8; 1.9
CSCCC(C)N(C)C + methane, C ⇌ CCC(C)N(C)C + dimethyl sulfide, CSC: 3.6; 1.6
CSCCC(C)N(C)C + hydrogen peroxide, OO ⇌ CC(CCS(C)=O)N(C)C + water, O: -54.0; -52.4
CSCCC(C)N(C)C + chlorine, ClCl ⇌ CSCCC(C)(Cl)N(C)C + hydrogen chloride, Cl: -37.1; -36.2
CSCCC(C)N(C)C + methane, C ⇌ CC(C)N(C)C + CCSC: 3.2; 0.7